**Calculated vibrations (gas phase, harmonic)**

COc1nc(SC)c[nH]1, C5H8N2OS

Frequencies (harmonic, cm-1): 46, 107, 115, 149, 165, 192, 260, 340, 351, 457, 477, 518, 654, 723, 729, 740, 746, 966, 978, 995, 1022, 1079, 1097, 1190, 1208, 1224, 1254, 1350, 1370, 1470, 1472, 1493, 1494, 1508, 1518, 1566, 1627, 3052, 3060, 3141, 3146, 3156, 3178, 3292, 3685
Zero-point energy: 83.4 kcal/mol
Entropy at 298.15 K (vibrations below 60 cm^-1 counted as 60): 406.7 J/(mol K)
Rotational constants (GHz): 2.839, 0.853, 0.696

N=C(CC=O)CC(=O)O, C5H7NO3

Frequencies (harmonic, cm-1): 32, 63, 78, 99, 166, 276, 352, 398, 426, 515, 561, 664, 702, 800, 859, 890, 904, 931, 982, 1013, 1059, 1064, 1219, 1267, 1292, 1301, 1366, 1424, 1428, 1443, 1457, 1521, 1709, 1786, 1827, 2949, 3022, 3044, 3056, 3100, 3254, 3499
Zero-point energy: 76.9 kcal/mol
Entropy at 298.15 K (vibrations below 60 cm^-1 counted as 60): 402.3 J/(mol K)
Rotational constants (GHz): 4.858, 0.773, 0.674

N#C/C=C\[C@H]1C[C@@H]1c1ccc([N+](=O)[O-])cc1, C12H10N2O2

Frequencies (harmonic, cm-1): 10, 26, 54, 62, 82, 114, 152, 202, 242, 284, 305, 343, 396, 413, 418, 448, 512, 532, 568, 638, 641, 684, 705, 747, 762, 783, 852, 854, 868, 873, 912, 933, 968, 977, 986, 990, 1000, 1035, 1072, 1109, 1117, 1121, 1134, 1166, 1196, 1211, 1245, 1266, 1313, 1323, 1340, 1386, 1404, 1433, 1456, 1500, 1539, 1584, 1650, 1652, 1672, 2272, 3144, 3147, 3161, 3178, 3190, 3191, 3217, 3234, 3236, 3241
Zero-point energy: 123.6 kcal/mol
Entropy at 298.15 K (vibrations below 60 cm^-1 counted as 60): 502.7 J/(mol K)
Rotational constants (GHz): 1.171, 0.231, 0.199